**Reaction energies, computed (gas phase, 298.15 K, from a machine-learned potential, ±2 kJ/mol)**

reaction	ΔH (kJ/mol)
Clc1cn[nH]c1 + ClCl ⇌ Clc1c[nH]nc1Cl + Cl	-111.3
Clc1cn[nH]c1 + O[N+](=O)[O-] ⇌ O=[N+]([O-])c1[nH]ncc1Cl + O	-97.8
Clc1cn[nH]c1 + O[N+](=O)[O-] ⇌ O=[N+]([O-])c1n[nH]cc1Cl + O	-92.9
Clc1cn[nH]c1 + ClCl ⇌ Clc1cn[nH]c1Cl + Cl	-106.7
C#CCCC(C)CO ⇌ C#CCCC(C)C=O + [H][H]	70.5
C#CCCC(C)CO ⇌ C#CCCC(=C)C + O	30.0
C#CCCC(C)CO + C ⇌ C#CCCC(C)C + CO	25.8
C#CCCC(C)CO + ClCl ⇌ C#CCCC(C)C(O)Cl + Cl	-142.8
C#CCCC(C)CO + [H][H] ⇌ C=CCCC(C)CO	-162.9
C#CCCC(C)CO + ClCl ⇌ C#CCCC(C)(Cl)CO + Cl	-144.7
CCC=C[N+](=O)[O-] + O ⇌ CCCC(O)[N+](=O)[O-]	-57.7
CCC=C[N+](=O)[O-] + ClCl ⇌ O=[N+]([O-])C=CCCCl + Cl	-113.5
CCC=C[N+](=O)[O-] + [H][H] ⇌ CCCC[N+](=O)[O-]	-124.0
CCC=C[N+](=O)[O-] + C ⇌ CC + CC=C[N+](=O)[O-]	10.4
CCC=C[N+](=O)[O-] + 3 [H][H] ⇌ CCC=CN + 2 O	-448.7
CCC=C[N+](=O)[O-] + Cl ⇌ CCC(Cl)C[N+](=O)[O-]	-61.0
CCC=C[N+](=O)[O-] + BrBr ⇌ CCC(Br)C(Br)[N+](=O)[O-]	-93.6
CCC=C[N+](=O)[O-] + O ⇌ CCC(O)C[N+](=O)[O-]	-50.8
[N-]=[N+]=NCC(F)(F)F + C#C ⇌ FC(F)(F)Cn1ccnn1	-271.8
[N-]=[N+]=NCC(F)(F)F + [H][H] ⇌ NCC(F)(F)F + N#N	-338.6
[N-]=[N+]=NCC(F)(F)F + C ⇌ CC(F)(F)F + CN=[N+]=[N-]	-4.8
[N-]=[N+]=NCC(F)(F)F + C ⇌ CCN=[N+]=[N-] + FC(F)F	20.6
[N-]=[N+]=NCC(F)(F)F + ClCl ⇌ [N-]=[N+]=NC(Cl)C(F)(F)F + Cl	-106.8
C1=CC(C2CCC2)CO1 + O ⇌ OC1COCC1C1CCC1	-27.4
C1=CC(C2CCC2)CO1 + [H][H] ⇌ C1CC(C2CCOC2)C1	-103.7
C1=CC(C2CCC2)CO1 + ClCl ⇌ ClC1CCC1C1C=COC1 + Cl	-137.1
C1=CC(C2CCC2)CO1 + Cl ⇌ ClC1CC(C2CCC2)CO1	-68.5
C1=CC(C2CCC2)CO1 + Br ⇌ BrC1COCC1C1CCC1	-54.7
C1=CC(C2CCC2)CO1 + O ⇌ OC1CC(C2CCC2)CO1	-65.3
C1=CC(C2CCC2)CO1 + ClCl ⇌ ClC1(C2C=COC2)CCC1 + Cl	-142.2
C1=CC(C2CCC2)CO1 + BrBr ⇌ BrC1OCC(C2CCC2)C1Br	-124.2
C=CCSCCN + O ⇌ CC(O)CSCCN	-55.3
C=CCSCCN + OO ⇌ C=CCS(=O)CCN + O	-213.2
C=CCSCCN + O ⇌ NCCSCCCO	-30.4
C=CCSCCN + Br ⇌ CC(Br)CSCCN	-75.6
C=CCSCCN + ClCl ⇌ C=CC(Cl)SCCN + Cl	-115.9
C=CCSCCN + C ⇌ C=CCSCC + CN	22.7
C=CCSCCN + Br ⇌ NCCSCCCBr	-67.2
C=CCSCCN + [H][H] ⇌ CCCSCCN	-119.8
NCc1cc(F)no1 + ClCl ⇌ NC(Cl)c1cc(F)no1 + Cl	-129.5
NCc1cc(F)no1 + ClCl ⇌ NCc1onc(F)c1Cl + Cl	-98.1
NCc1cc(F)no1 + O[N+](=O)[O-] ⇌ NCc1onc(F)c1[N+](=O)[O-] + O	-91.2
NCc1cc(F)no1 + C ⇌ CN + Cc1cc(F)no1	12.6
C1CC2NC2CCN1 + ClCl ⇌ ClC1CC2NC2CCN1 + Cl	-142.2
C1CC2NC2CCN1 + ClCl ⇌ ClC12CCNCCC1N2 + Cl	-126.3
CONc1ccncn1 + ClCl ⇌ ClCONc1ccncn1 + Cl	-129.1
CONc1ccncn1 + ClCl ⇌ CONc1cc(Cl)ncn1 + Cl	-129.1
CONc1ccncn1 + O[N+](=O)[O-] ⇌ CONc1ccnc([N+](=O)[O-])n1 + O	-105.0
CONc1ccncn1 + ClCl ⇌ CONc1ccnc(Cl)n1 + Cl	-126.0
CONc1ccncn1 + O[N+](=O)[O-] ⇌ CONc1ncncc1[N+](=O)[O-] + O	-107.3
CC(N)C1CCCCC1 + ClCl ⇌ CC(N)C1(Cl)CCCCC1 + Cl	-144.3
CC(N)C1CCCCC1 + ClCl ⇌ NC(CCl)C1CCCCC1 + Cl	-123.7
CC(N)C1CCCCC1 + C ⇌ CC + NCC1CCCCC1	19.1
C#CC(C)COC + ClCl ⇌ C#CC(C)COCCl + Cl	-134.5
C#CC(C)COC + ClCl ⇌ C#CC(C)(Cl)COC + Cl	-116.7
C#CC(C)COC + [H][H] ⇌ C=CC(C)COC	-167.4
C#CC(C)COC + C ⇌ C#CCC + CCOC	15.5
C#CCC=CCN + BrBr ⇌ C#CCC(Br)C(Br)CN	-127.0
C#CCC=CCN + Cl ⇌ C#CCCC(Cl)CN	-72.8
C#CCC=CCN + C=CC=C ⇌ C#CCC1CC=CCC1CN	-165.9
C#CCC=CCN + O ⇌ C#CCCC(O)CN	-58.8
C#CCC=CCN + Br ⇌ C#CCC(Br)CCN	-74.6
C#CCC=CCN + ClCl ⇌ C#CC(Cl)C=CCN + Cl	-109.9
C#CCC=CCN + Br ⇌ C#CCCC(Br)CN	-83.2
C#CCC=CCN + [H][H] ⇌ C=CCC=CCN	-168.6